**Effects of one substituent (calculated, isolated molecules, 298.15 K, ±0.02 eV)**

**Bond dissociation enthalpy**

{"substituent": "methylsulfonyl", "molecule": "CS(=O)(=O)CCCCCS(C)(=O)=O", "product": "CS(=O)(=O)[CH]CCCCS(C)(=O)=O + [H]", "bond_dissociation_enthalpy_ev": 4.256}
{"substituent": "aminomethyl", "molecule": "CS(=O)(=O)CCCCCCN", "product": "CS(=O)(=O)[CH]CCCCCN + [H]", "bond_dissociation_enthalpy_ev": 4.291}
{"substituent": "mercapto", "molecule": "CS(=O)(=O)CCCCCS", "product": "CS(=O)(=O)[CH]CCCCS + [H]", "bond_dissociation_enthalpy_ev": 4.326}
{"substituent": "vinyl", "molecule": "C=CCCCCCS(C)(=O)=O", "product": "C=CCCCC[CH]S(C)(=O)=O + [H]", "bond_dissociation_enthalpy_ev": 4.338}
{"substituent": "isopropyl", "molecule": "CC(C)CCCCCS(C)(=O)=O", "product": "CC(C)CCCC[CH]S(C)(=O)=O + [H]", "bond_dissociation_enthalpy_ev": 4.367}

{"substituent": "cyano", "molecule": "N#CCCc1cccc(C2CC2)c1", "product": "[CH2]C#N + [CH2]c1cccc(C2CC2)c1", "bond_dissociation_enthalpy_ev": 3.116}
{"substituent": "acetyl", "molecule": "CC(=O)CCc1cccc(C2CC2)c1", "product": "[CH2]C(C)=O + [CH2]c1cccc(C2CC2)c1", "bond_dissociation_enthalpy_ev": 3.129}
{"substituent": "ethyl", "molecule": "CCCCc1cccc(C2CC2)c1", "product": "[CH2]CC + [CH2]c1cccc(C2CC2)c1", "bond_dissociation_enthalpy_ev": 3.345}
{"substituent": "tert-butyl", "molecule": "CC(C)(C)CCc1cccc(C2CC2)c1", "product": "[CH2]C(C)(C)C + [CH2]c1cccc(C2CC2)c1", "bond_dissociation_enthalpy_ev": 3.347}
{"substituent": "H", "molecule": "CCc1cccc(C2CC2)c1", "product": "[CH3] + [CH2]c1cccc(C2CC2)c1", "bond_dissociation_enthalpy_ev": 3.359}

**Deprotonation enthalpy**

{"substituent": "difluoromethyl", "molecule": "O=C(CC(=O)C(F)F)c1ccc(C(F)(F)F)cc1", "product": "O=C([CH-]C(=O)C(F)F)c1ccc(C(F)(F)F)cc1", "deprotonation_enthalpy_ev": 13.978}
{"substituent": "2-hydroxyethyl", "molecule": "O=C(CCO)CC(=O)c1ccc(C(F)(F)F)cc1", "product": "O=C([CH-]C(=O)c1ccc(C(F)(F)F)cc1)CCO", "deprotonation_enthalpy_ev": 14.081}
{"substituent": "H", "molecule": "O=CCC(=O)c1ccc(C(F)(F)F)cc1", "product": "O=C[CH-]C(=O)c1ccc(C(F)(F)F)cc1", "deprotonation_enthalpy_ev": 14.202}
{"substituent": "vinyl", "molecule": "C=CC(=O)CC(=O)c1ccc(C(F)(F)F)cc1", "product": "C=CC(=O)[CH-]C(=O)c1ccc(C(F)(F)F)cc1", "deprotonation_enthalpy_ev": 14.325}
{"substituent": "methyl", "molecule": "CC(=O)CC(=O)c1ccc(C(F)(F)F)cc1", "product": "CC(=O)[CH-]C(=O)c1ccc(C(F)(F)F)cc1", "deprotonation_enthalpy_ev": 14.361}